## Computed effects of one substituent (isolated molecules, 298.15 K, ±2 kJ/mol)

### Bond dissociation enthalpy

{"substituent": "aminomethyl", "molecule": "COP(=O)(OC)C(C)CCCN", "product": "COP(=O)([CH]CCCN)OC + [CH3]", "bond_dissociation_enthalpy_kj_per_mol": 353}
{"substituent": "dimethylamino", "molecule": "COP(=O)(OC)C(C)CCN(C)C", "product": "COP(=O)([CH]CCN(C)C)OC + [CH3]", "bond_dissociation_enthalpy_kj_per_mol": 360}
{"substituent": "methyl", "molecule": "CCCC(C)P(=O)(OC)OC", "product": "CCC[CH]P(=O)(OC)OC + [CH3]", "bond_dissociation_enthalpy_kj_per_mol": 363}
{"substituent": "H", "molecule": "CCC(C)P(=O)(OC)OC", "product": "CC[CH]P(=O)(OC)OC + [CH3]", "bond_dissociation_enthalpy_kj_per_mol": 364}
{"substituent": "cyano", "molecule": "COP(=O)(OC)C(C)CCC#N", "product": "COP(=O)([CH]CCC#N)OC + [CH3]", "bond_dissociation_enthalpy_kj_per_mol": 366}
{"substituent": "bromo", "molecule": "COP(=O)(OC)C(C)CCBr", "product": "COP(=O)([CH]CCBr)OC + [CH3]", "bond_dissociation_enthalpy_kj_per_mol": 366}
{"substituent": "fluoro", "molecule": "COP(=O)(OC)C(C)CCF", "product": "COP(=O)([CH]CCF)OC + [CH3]", "bond_dissociation_enthalpy_kj_per_mol": 367}
{"substituent": "carbamoyl", "molecule": "COP(=O)(OC)C(C)CCC(N)=O", "product": "COP(=O)([CH]CCC(N)=O)OC + [CH3]", "bond_dissociation_enthalpy_kj_per_mol": 369}

{"substituent": "hydroxy", "molecule": "C=CC(O)OC(C)=O", "product": "[CH2]C(=O)OC(O)C=C + [H]", "bond_dissociation_enthalpy_kj_per_mol": 412}
{"substituent": "methyl", "molecule": "C=CC(C)OC(C)=O", "product": "[CH2]C(=O)OC(C)C=C + [H]", "bond_dissociation_enthalpy_kj_per_mol": 412}
{"substituent": "4-cyanophenyl", "molecule": "C=CC(OC(C)=O)c1ccc(C#N)cc1", "product": "[CH2]C(=O)OC(C=C)c1ccc(C#N)cc1 + [H]", "bond_dissociation_enthalpy_kj_per_mol": 412}
{"substituent": "acetoxy", "molecule": "C=CC(OC(C)=O)OC(C)=O", "product": "[CH2]C(=O)OC(C=C)OC(C)=O + [H]", "bond_dissociation_enthalpy_kj_per_mol": 412}
{"substituent": "4-methoxyphenyl", "molecule": "C=CC(OC(C)=O)c1ccc(OC)cc1", "product": "[CH2]C(=O)OC(C=C)c1ccc(OC)cc1 + [H]", "bond_dissociation_enthalpy_kj_per_mol": 413}
{"substituent": "4-fluorophenyl", "molecule": "C=CC(OC(C)=O)c1ccc(F)cc1", "product": "[CH2]C(=O)OC(C=C)c1ccc(F)cc1 + [H]", "bond_dissociation_enthalpy_kj_per_mol": 413}
{"substituent": "dihydroxyboryl", "molecule": "C=CC(OC(C)=O)B(O)O", "product": "[CH2]C(=O)OC(C=C)B(O)O + [H]", "bond_dissociation_enthalpy_kj_per_mol": 413}
{"substituent": "phenyl", "molecule": "C=CC(OC(C)=O)c1ccccc1", "product": "[CH2]C(=O)OC(C=C)c1ccccc1 + [H]", "bond_dissociation_enthalpy_kj_per_mol": 413}
{"substituent": "methoxycarbonyl", "molecule": "C=CC(OC(C)=O)C(=O)OC", "product": "[CH2]C(=O)OC(C=C)C(=O)OC + [H]", "bond_dissociation_enthalpy_kj_per_mol": 413}
{"substituent": "nitro", "molecule": "C=CC(OC(C)=O)[N+](=O)[O-]", "product": "[CH2]C(=O)OC(C=C)[N+](=O)[O-] + [H]", "bond_dissociation_enthalpy_kj_per_mol": 414}
{"substituent": "methylsulfonyl", "molecule": "C=CC(OC(C)=O)S(C)(=O)=O", "product": "[CH2]C(=O)OC(C=C)S(C)(=O)=O + [H]", "bond_dissociation_enthalpy_kj_per_mol": 414}
{"substituent": "ethynyl", "molecule": "C#CC(C=C)OC(C)=O", "product": "C#CC(C=C)OC([CH2])=O + [H]", "bond_dissociation_enthalpy_kj_per_mol": 414}

### Loss of water

{"substituent": "dimethylamino", "molecule": "CN(C)C(O)CC=O", "product": "CN(C)C=CC=O + O", "reaction_enthalpy_kj_per_mol": 12}
{"substituent": "2-furyl", "molecule": "O=CCC(O)c1ccco1", "product": "O=CC=Cc1ccco1 + O", "reaction_enthalpy_kj_per_mol": 15}
{"substituent": "4-methylphenyl", "molecule": "Cc1ccc(C(O)CC=O)cc1", "product": "Cc1ccc(C=CC=O)cc1 + O", "reaction_enthalpy_kj_per_mol": 22}
{"substituent": "phenyl", "molecule": "O=CCC(O)c1ccccc1", "product": "O=CC=Cc1ccccc1 + O", "reaction_enthalpy_kj_per_mol": 23}
{"substituent": "4-(trifluoromethyl)phenyl", "molecule": "O=CCC(O)c1ccc(C(F)(F)F)cc1", "product": "O=CC=Cc1ccc(C(F)(F)F)cc1 + O", "reaction_enthalpy_kj_per_mol": 28}
{"substituent": "4-cyanophenyl", "molecule": "N#Cc1ccc(C(O)CC=O)cc1", "product": "N#Cc1ccc(C=CC=O)cc1 + O", "reaction_enthalpy_kj_per_mol": 29}
{"substituent": "dimethylphosphino", "molecule": "CP(C)C(O)CC=O", "product": "CP(C)C=CC=O + O", "reaction_enthalpy_kj_per_mol": 29}
{"substituent": "methylthio", "molecule": "CSC(O)CC=O", "product": "CSC=CC=O + O", "reaction_enthalpy_kj_per_mol": 29}
{"substituent": "phenoxy", "molecule": "O=CCC(O)Oc1ccccc1", "product": "O=CC=COc1ccccc1 + O", "reaction_enthalpy_kj_per_mol": 54}
{"substituent": "trifluoromethoxy", "molecule": "O=CCC(O)OC(F)(F)F", "product": "O=CC=COC(F)(F)F + O", "reaction_enthalpy_kj_per_mol": 63}
{"substituent": "acetoxy", "molecule": "CC(=O)OC(O)CC=O", "product": "CC(=O)OC=CC=O + O", "reaction_enthalpy_kj_per_mol": 63}
{"substituent": "nitro", "molecule": "O=CCC(O)[N+](=O)[O-]", "product": "O=CC=C[N+](=O)[O-] + O", "reaction_enthalpy_kj_per_mol": 66}